Electron affinities of radicals (computed, isolated molecules, 298.15 K, ±2 kJ/mol)

radical: anion; electron affinity (kJ/mol)
- NC(=O)COP([O])(=O)O: NC(=O)COP(=O)([O-])O; 469